Conformers of CC[C@@]1(C(=O)Oc2ccnnc2)SC[C@@H](C)[C@]1(CCO)SC, computed (isolated molecules, atoms numbered as in the SMILES, hydrogens last, ±0.1 kcal/mol)

conformer: shape, relative energy (kcal/mol)
- 1: C1-C2-C3-C4 -66°; C2-C3-C4-O5 -18°; C3-C4-O6-C7 171°; C4-O6-C7-C8 -45°; C15-C17-C18-C19 54°, 0.00
- 2: C1-C2-C3-C4 -65°; C2-C3-C4-O5 -17°; C3-C4-O6-C7 174°; C4-O6-C7-C8 -105°; C15-C17-C18-C19 57°, 2.15
- 3: C1-C2-C3-C4 -64°; C2-C3-C4-O5 -54°; C3-C4-O6-C7 176°; C4-O6-C7-C8 55°; C15-C17-C18-C19 -52°, 2.93
- 4: C1-C2-C3-C4 -62°; C2-C3-C4-O5 -21°; C3-C4-O6-C7 172°; C4-O6-C7-C8 24°; C15-C17-C18-C19 -68°, 3.13
- 5: C1-C2-C3-C4 -59°; C2-C3-C4-O5 151°; C3-C4-O6-C7 -173°; C4-O6-C7-C8 -50°; C15-C17-C18-C19 -66°, 3.86